Calculated forces (kcal/mol/Å, ±0.2) and positions (Å), distorted molecules. Atoms in the order of the SMILES, hydrogens last

CC#CC[C@@H](COC)C(=O)O:

Energy above the relaxed shape: 207.0 kcal/mol

23
forces, positions
C 34.6 -58.0 -38.1 0.955 2.615 2.464
C -119.4 -119.1 -230.0 0.458 2.150 1.175
C 108.5 69.0 230.6 -0.064 1.672 -0.053
C -235.5 100.0 166.3 -0.516 0.883 -1.222
C 143.6 -14.2 -28.7 -1.191 -0.480 -0.871
C -1.5 201.4 -149.2 0.077 -1.459 -0.347
O 49.8 25.5 -33.8 0.887 -1.577 -1.474
C -212.8 74.5 327.0 2.112 -2.343 -1.267
C -45.3 -165.9 202.3 -2.054 -0.321 0.194
O 10.2 118.5 -140.4 -2.079 -1.176 1.355
O -129.2 57.7 64.4 -3.058 0.371 -0.100
H -34.2 12.6 25.0 1.950 2.057 2.523
H 23.4 80.7 6.1 1.231 3.529 2.119
H -0.3 -7.6 11.9 0.241 2.645 3.258
H 43.1 -59.4 -10.1 -1.373 1.727 -1.522
H 173.6 -28.1 -170.4 0.145 0.752 -1.826
H 1.5 -4.9 6.6 -1.678 -0.851 -1.776
H 45.4 39.4 75.7 0.448 -1.008 0.456
H -109.8 -237.4 56.8 -0.285 -2.272 -0.249
H -10.3 -85.9 9.3 1.718 -3.237 -1.026
H 202.1 19.7 -248.4 2.671 -2.312 -1.934
H -8.8 -14.2 -66.0 2.549 -1.979 -0.177
H 71.2 -4.3 -67.0 -3.796 0.356 0.722

C=COC/C=C\[S@@](C)=O:

Energy above the relaxed shape: 158.4 kcal/mol

19
forces, positions
C 42.2 27.6 247.0 0.313 -1.137 -3.265
C -130.3 60.3 -40.7 1.492 -1.293 -2.405
O 95.1 -92.0 -126.8 1.670 -0.787 -1.121
C 70.8 235.8 -92.2 0.504 -0.647 -0.488
C -56.5 25.3 308.7 0.966 -0.243 0.680
C 92.3 14.5 -70.2 0.178 -0.062 1.935
S -32.3 -108.8 -103.9 -1.542 0.173 2.003
C 375.6 9.7 -57.4 -1.768 1.755 2.452
O 17.0 12.3 86.9 -1.953 0.047 0.446
H 15.1 -11.7 -33.6 -0.588 -0.773 -2.697
H 6.0 -27.8 -124.8 0.388 -1.301 -4.213
H 82.8 -19.3 -21.8 2.290 -1.440 -2.993
H -34.2 -51.5 17.0 0.287 0.473 -0.967
H -154.4 -146.4 -34.3 -0.079 -1.305 -0.757
H -2.4 2.8 -12.4 2.015 -0.328 0.951
H -24.0 1.2 -9.2 0.846 0.072 2.815
H -11.7 -0.1 9.1 -1.142 1.959 3.320
H -48.6 -27.6 50.1 -1.097 2.364 1.565
H -302.4 95.9 8.2 -2.594 2.036 2.460

FC(F)(F)CSCc1ccccc1:

Energy above the relaxed shape: 33.7 kcal/mol

22
forces, positions
F 18.3 -12.2 1.8 -1.018 0.067 2.831
C -39.7 -8.2 -65.8 -1.018 -1.268 2.649
F -33.4 -8.3 31.2 -2.148 -1.703 3.142
F 34.2 3.3 25.0 -0.053 -1.877 3.263
C 78.3 60.1 -28.2 -1.020 -1.691 1.170
S -15.1 8.4 -1.6 -2.193 -0.987 0.047
C -0.5 18.3 53.4 -1.589 0.724 -0.210
C -114.8 -67.1 -93.6 -0.172 0.829 -0.702
C 110.9 38.3 57.4 0.018 0.291 -2.010
C -75.4 3.5 -19.7 1.359 0.278 -2.458
C 63.7 20.0 74.2 2.360 0.840 -1.757
C -91.7 -38.6 -53.2 2.187 1.309 -0.425
C 120.3 80.9 105.8 0.809 1.221 0.044
H -29.8 -4.4 20.8 0.007 -1.395 0.722
H -11.2 -30.4 13.5 -0.989 -2.729 0.984
H 3.4 1.5 -10.9 -2.361 1.143 -0.844
H -0.9 -16.7 -21.8 -1.668 1.297 0.763
H -59.4 -24.7 -36.9 -0.701 -0.060 -2.619
H 8.4 -15.0 -22.0 1.519 0.018 -3.466
H -4.9 3.6 -6.0 3.384 0.806 -2.121
H 31.1 14.6 21.0 2.941 1.672 0.182
H 8.3 -26.7 -44.3 0.586 1.692 1.091

CC(C)[SiH2]CCN:

Energy above the relaxed shape: 66.6 kcal/mol

22
forces, positions
C 64.9 87.8 1.0 0.230 -0.502 1.986
C 51.0 -35.8 -130.9 -0.885 -0.070 1.118
C -7.6 -21.0 94.8 -2.038 0.501 1.735
Si -56.7 -39.7 46.8 -0.287 1.183 -0.368
C -14.3 -188.9 105.0 1.211 0.764 -1.242
C -39.5 -74.1 -66.8 1.149 -0.293 -2.250
N 43.2 185.1 144.1 0.508 -1.657 -1.729
H -6.1 -31.4 -11.3 0.614 0.461 2.512
H -8.3 -40.1 32.2 -0.113 -1.085 2.769
H -29.2 -1.5 15.7 1.143 -0.872 1.431
H -12.2 26.9 9.2 -1.088 -1.028 0.535
H -0.6 14.0 0.8 -1.779 1.376 2.310
H -2.4 8.8 -2.7 -2.367 -0.228 2.512
H -40.0 13.9 -41.4 -2.882 0.659 1.177
H 7.9 20.1 4.0 -0.252 2.443 0.329
H -0.2 0.7 1.3 -1.367 1.256 -1.383
H -12.6 -3.9 19.5 2.087 0.502 -0.626
H 87.1 206.4 -111.4 1.586 1.501 -1.612
H 7.8 6.5 27.4 2.052 -0.541 -2.846
H -13.6 -7.0 15.4 0.557 0.057 -3.120
H -5.6 -124.8 -142.8 0.469 -2.254 -2.384
H -13.0 -1.8 -9.8 1.191 -1.976 -1.030

C=C/C(CC#N)=N/C:

Energy above the relaxed shape: 51.0 kcal/mol

16
forces, positions
C 63.2 -101.8 -23.6 0.521 -2.206 -1.344
C -40.7 123.2 65.3 1.148 -1.404 -0.545
C 130.5 -81.3 29.7 0.439 0.010 0.000
C -115.9 102.4 -46.5 -0.787 0.320 -0.568
C -102.5 -102.6 97.6 -1.955 -0.212 0.094
N 95.7 71.2 -87.2 -2.793 -0.769 0.800
N -2.2 -80.4 -84.7 1.094 0.652 0.927
C -56.5 101.7 91.8 0.600 1.840 1.340
H -29.4 47.1 8.6 1.090 -3.206 -1.606
H -34.5 13.5 -10.8 -0.432 -2.149 -1.753
H 16.8 -19.5 -5.6 2.072 -1.415 -0.014
H 30.0 -24.5 -4.9 -1.117 1.427 -0.429
H 10.2 -14.1 8.5 -0.913 0.253 -1.661
H 30.9 -16.4 -15.5 -0.476 1.893 1.771
H 7.4 -16.2 -27.4 0.606 2.779 0.772
H -2.9 -2.3 4.6 1.208 2.172 2.188

C=C(C)C[C@@H](Br)c1cccs1:

Energy above the relaxed shape: 6.4 kcal/mol

22
forces, positions
C -6.8 -20.6 -0.8 -1.742 1.681 -0.204
C 10.8 39.8 -2.2 -1.265 0.935 0.801
C -12.7 -22.2 -11.9 -0.452 1.563 1.940
C 32.1 -49.2 69.7 -1.477 -0.509 0.804
C -14.2 14.8 -7.1 -0.123 -1.324 0.740
Br 1.2 15.6 -1.0 -0.494 -3.281 0.920
C -21.3 -12.1 -2.3 0.657 -1.027 -0.489
C 9.8 -2.6 -22.4 1.947 -0.631 -0.561
C -7.8 -4.1 -1.9 2.389 -0.470 -1.918
C 19.3 14.7 13.8 1.397 -0.763 -2.836
S -8.4 -3.7 4.6 -0.048 -1.188 -2.057
H 3.7 12.8 1.0 -1.639 2.741 -0.247
H 2.6 4.2 3.2 -2.292 1.198 -1.011
H 9.3 4.4 -5.4 -0.929 1.283 2.895
H 2.5 -0.3 2.3 -0.442 2.643 1.825
H -8.9 7.4 5.3 0.576 1.161 1.901
H -26.4 -7.2 -31.0 -2.082 -0.872 0.037
H 6.4 11.5 -26.5 -1.928 -0.850 1.794
H 0.8 -4.1 5.3 0.498 -1.072 1.589
H 8.5 4.2 5.6 2.552 -0.541 0.315
H -0.9 1.0 -0.2 3.389 -0.176 -2.197
H 0.5 -4.3 1.8 1.435 -0.628 -3.906

Fc1ccc([C@@H]2C=C(S)C2)cc1:

Energy above the relaxed shape: 12.5 kcal/mol

21
forces, positions
F 13.7 -24.5 11.5 -1.944 3.559 -1.953
C 5.7 0.6 -51.3 -1.344 2.417 -1.477
C -44.0 116.9 -57.6 -0.517 1.662 -2.345
C 24.6 -40.4 20.6 0.079 0.561 -1.924
C 11.2 -23.0 16.0 -0.125 0.115 -0.625
C -37.5 24.3 22.8 0.610 -1.149 -0.142
C -35.5 -6.9 -37.3 -0.166 -2.070 0.800
C 40.0 29.5 14.2 0.684 -1.967 1.795
S -5.0 -10.3 6.7 0.845 -2.650 3.373
C -23.7 -21.1 13.6 1.599 -0.973 1.035
C 31.4 -49.2 -10.9 -0.983 0.841 0.212
C -43.3 51.3 36.4 -1.608 1.954 -0.237
H -1.8 -26.4 38.7 -0.378 2.146 -3.383
H 8.6 -13.1 -6.9 0.750 0.066 -2.585
H 11.5 -10.9 -27.2 1.047 -1.674 -0.943
H 7.6 2.3 2.9 -1.102 -2.609 0.643
H 2.2 3.4 -1.1 1.693 -1.744 3.855
H 25.1 -7.1 -4.4 2.577 -1.336 0.858
H 0.4 17.4 8.7 1.623 0.014 1.433
H -5.5 -1.5 18.5 -1.158 0.439 1.177
H 14.2 -11.1 -14.0 -2.306 2.518 0.423

C=CC/C=C/[C@@H]1C[C@H]1CCl:

Energy above the relaxed shape: 28.2 kcal/mol

23
forces, positions
C -0.1 0.4 -0.6 1.473 -3.977 -0.407
C -0.4 0.7 1.1 0.470 -3.144 -0.676
C -5.7 3.7 -1.7 0.620 -1.854 -1.429
C 110.7 -75.3 50.5 0.263 -0.673 -0.574
C -165.3 18.7 -172.0 -0.609 0.210 -0.668
C 6.0 43.1 50.5 -1.094 1.350 -0.018
C 4.6 -4.6 -2.0 -0.599 2.725 -0.399
C -3.7 15.8 11.6 -0.084 2.042 0.842
C 2.2 1.8 -0.2 -0.505 2.577 2.169
Cl 0.0 -0.2 -0.2 -0.520 1.284 3.413
H -0.1 -0.1 -0.1 1.315 -4.889 0.151
H 0.1 0.1 0.1 2.480 -3.767 -0.743
H -0.1 0.1 0.0 -0.528 -3.378 -0.320
H -0.9 0.9 -0.2 -0.023 -1.862 -2.312
H -0.7 1.3 0.8 1.653 -1.767 -1.773
H 14.6 -11.4 4.4 0.848 -0.538 0.329
H 40.0 11.5 60.6 -1.327 0.017 -1.739
H 1.3 -4.3 -2.9 -2.101 1.330 0.384
H -0.1 0.4 -0.3 0.075 2.796 -1.240
H -1.2 -1.9 -0.1 -1.273 3.561 -0.274
H -0.7 -1.2 0.0 0.929 1.668 0.799
H -0.2 0.1 -0.1 -1.514 2.980 2.131
H 0.0 0.5 1.0 0.173 3.343 2.535